**Isomers of C4H9O3PS (calculated, isolated molecules, 298.15 K, ±0.8 kJ/mol)**

isomer                    relative enthalpy (kJ/mol)
C[S@@](=O)[P@@H]CCC(=O)O  0
C[S@@](=O)[P@H]CCC(=O)O   2